Computed conformers (isolated molecules, atoms numbered as in the SMILES, hydrogens last, from a machine-learned potential, ±0.4 kJ/mol)

**O/N=C(\NO)c1coc(N[C@H](O)C(F)F)n1**

conformer: shape | relative energy (kJ/mol)
1: H17-O1-N2-C3 -179°; N2-C3-N4-O5 143°; C3-N4-O5-H19 92°; N2-C3-C6-C7 -28°; O8-C9-N10-C11 173°; hydrogen bond O12-H···N16 2.29 Å | 0.00
2: H17-O1-N2-C3 179°; N2-C3-N4-O5 -142°; C3-N4-O5-H19 -97°; N2-C3-C6-C7 37°; O8-C9-N10-C11 168°; hydrogen bond O12-H···N16 1.94 Å | 9.90
3: H17-O1-N2-C3 179°; N2-C3-N4-O5 -144°; C3-N4-O5-H19 -86°; N2-C3-C6-C7 25°; O8-C9-N10-C11 -163°; hydrogen bond O5-H···N16 2.26 Å | 10.66
4: H17-O1-N2-C3 179°; N2-C3-N4-O5 -143°; C3-N4-O5-H19 -92°; N2-C3-C6-C7 27°; O8-C9-N10-C11 163° | 12.15
5: H17-O1-N2-C3 -179°; N2-C3-N4-O5 144°; C3-N4-O5-H19 85°; N2-C3-C6-C7 -23°; O8-C9-N10-C11 33°; hydrogen bond O5-H···N16 2.22 Å | 14.78

**O/N=C(\NO)c1ncnc([C@H](COC(F)(F)F)c2ccccc2)n1**

1: H25-O1-N2-C3 -177°; N2-C3-N4-O5 142°; C3-N4-O5-H27 112°; N2-C3-C6-N7 -39°; N9-C10-C11-C12 -150° | 0.00
2: H25-O1-N2-C3 178°; N2-C3-N4-O5 -142°; C3-N4-O5-H27 -93°; N2-C3-C6-N7 -154°; N9-C10-C11-C12 -150° | 5.88
3: H25-O1-N2-C3 178°; N2-C3-N4-O5 -142°; C3-N4-O5-H27 -93°; N2-C3-C6-N7 -153°; N9-C10-C11-C12 -149° | 5.93
4: H25-O1-N2-C3 178°; N2-C3-N4-O5 -141°; C3-N4-O5-H27 -102°; N2-C3-C6-N7 25°; N9-C10-C11-C12 -147° | 7.73
5: H25-O1-N2-C3 178°; N2-C3-N4-O5 -141°; C3-N4-O5-H27 -99°; N2-C3-C6-N7 31°; N9-C10-C11-C12 -109° | 8.09

**O/N=C(/O)N1CCCC[C@H](C(F)F)C1**

1: H15-O1-N2-C3 174°; N2-C3-O4-H16 8°; N2-C3-N5-C6 -168°; C9-C10-C11-F12 55° | 0.00
2: H15-O1-N2-C3 179°; N2-C3-O4-H16 8°; N2-C3-N5-C6 30°; C9-C10-C11-F12 -59° | 1.77
3: H15-O1-N2-C3 178°; N2-C3-O4-H16 0°; N2-C3-N5-C6 -164°; C9-C10-C11-F12 -60° | 2.40
4: H15-O1-N2-C3 179°; N2-C3-O4-H16 5°; N2-C3-N5-C6 -157°; C9-C10-C11-F12 61° | 4.98
5: H15-O1-N2-C3 -180°; N2-C3-O4-H16 -8°; N2-C3-N5-C6 -22°; C9-C10-C11-F12 54° | 7.81

**O/N=C(\O)N1CCCC[C@H](C(F)F)C1**

1: H15-O1-N2-C3 -154°; N2-C3-O4-H16 3°; N2-C3-N5-C6 160°; C9-C10-C11-F12 177°; hydrogen bond O4-H···O1 1.88 Å | 0.00
2: H15-O1-N2-C3 164°; N2-C3-O4-H16 -3°; N2-C3-N5-C6 -159°; C9-C10-C11-F12 178°; hydrogen bond O4-H···O1 1.89 Å | 2.44
3: H15-O1-N2-C3 -170°; N2-C3-O4-H16 2°; N2-C3-N5-C6 4°; C9-C10-C11-F12 63°; hydrogen bond O4-H···O1 1.89 Å | 5.59
4: H15-O1-N2-C3 -159°; N2-C3-O4-H16 3°; N2-C3-N5-C6 -169°; C9-C10-C11-F12 -179°; hydrogen bond O4-H···O1 1.87 Å | 8.22
5: H15-O1-N2-C3 -168°; N2-C3-O4-H16 2°; N2-C3-N5-C6 0°; C9-C10-C11-F12 -62°; hydrogen bond O4-H···O1 1.87 Å | 9.74

**O/N=C(\O)c1c[nH]c(F)n1**

1: H11-O1-N2-C3 -180°; N2-C3-O4-H12 0°; N2-C3-C5-C6 -179°; hydrogen bond O4-H···O1 1.94 Å | 0.00
2: H11-O1-N2-C3 180°; N2-C3-O4-H12 -180°; N2-C3-C5-C6 -1°; hydrogen bond O4-H···N10 2.10 Å | 2.42
3: H11-O1-N2-C3 0°; N2-C3-O4-H12 180°; N2-C3-C5-C6 1°; hydrogen bond O4-H···N10 2.11 Å | 3.57

14
O/N=C(\O)c1c[nH]c(F)n1 conformer 1, 0.00 kJ/mol
O -2.1089 2.5743 0.0762
N -1.3547 1.5836 -0.6032
C -0.7171 0.9017 0.2738
O -0.7790 1.1161 1.6007
C 0.1544 -0.1965 -0.1077
C 0.8600 -0.9889 0.7534
N 1.5346 -1.8819 -0.0549
C 1.1872 -1.5608 -1.3220
F 1.6856 -2.2525 -2.3219
N 0.3716 -0.5712 -1.4253
H -2.5467 3.0265 -0.6462
H -1.3798 1.8619 1.7291
H 0.9359 -0.9951 1.8236
H 2.1569 -2.6171 0.2243

14
O/N=C(\O)c1c[nH]c(F)n1 conformer 2, 2.42 kJ/mol
O -2.5347 -2.2383 -0.5889
N -1.6589 -1.4353 0.1548
C -0.8658 -0.7958 -0.6148
O -0.8729 -0.8871 -1.9515
C 0.1254 0.1038 -0.0284
C 0.3811 0.4308 1.2702
N 1.4308 1.3298 1.2103
C 1.7251 1.4770 -0.0965
F 2.6940 2.2823 -0.4638
N 0.9854 0.7752 -0.8875
H -3.0549 -2.6515 0.1026
H -0.1726 -0.3016 -2.2728
H -0.0711 0.1199 2.1918
H 1.8890 1.7910 1.9745

14
O/N=C(\O)c1c[nH]c(F)n1 conformer 3, 3.57 kJ/mol
O -2.0219 -2.8413 0.2938
N -1.4281 -1.6487 0.6852
C -0.6566 -1.1340 -0.1911
O -0.4416 -1.7079 -1.3967
C 0.0449 0.1167 0.0630
C 0.0597 0.9300 1.1566
N 0.9064 1.9684 0.8126
C 1.3322 1.7096 -0.4391
F 2.1596 2.5344 -1.0356
N 0.8569 0.6207 -0.9446
H -1.7097 -3.0398 -0.6008
H 0.1692 -1.1348 -1.8814
H -0.4341 0.8654 2.1066
H 1.1631 2.7614 1.3715

**O/N=C(/O)c1ccc(B(O)O)cc1C[C@H](Cl)[C@H](S)c1cn[nH]n1**

1: H24-O1-N2-C3 178°; N2-C3-O4-H25 0°; N2-C3-C5-C6 -119°; C7-C8-B9-O10 -4°; C8-B9-O10-H28 -1° | 0.00
2: H24-O1-N2-C3 -178°; N2-C3-O4-H25 -3°; N2-C3-C5-C6 -80°; C7-C8-B9-O10 -179°; C8-B9-O10-H28 -179° | 2.06
3: H24-O1-N2-C3 172°; N2-C3-O4-H25 5°; N2-C3-C5-C6 64°; C7-C8-B9-O10 179°; C8-B9-O10-H28 179° | 9.54